Bond dissociation enthalpy by substituent (computed, isolated molecules, 298.15 K, ±0.018 eV)

substituent: molecule | product | bond dissociation enthalpy (eV)
carbamoyl: NC(=O)C(O)S | NC(=O)C(O)[S] + [H] | 3.796
cyclopropyl: OC(S)C1CC1 | OC([S])C1CC1 + [H] | 3.828
dimethylphosphino: CP(C)C(O)S | CP(C)C(O)[S] + [H] | 3.734
carboxy: O=C(O)C(O)S | O=C(O)C(O)[S] + [H] | 3.836
fluoro: OC(F)S | OC(F)[S] + [H] | 3.889